# Bond lengths and angles (calculated, gas phase, atoms numbered as in the SMILES, hydrogens last)

## C=C/C=C(/CC(C)=O)C(=O)S

bond: length (Å)
- C1=C2: 1.340
- C2-C3: 1.450
- C3=C4: 1.349
- C4-C5: 1.499
- C5-C6: 1.524
- C6-C7: 1.504
- C6=O8: 1.208
- C4-C9: 1.487
- C9=O10: 1.204
- C9-S11: 1.803
- C1-H12: 1.082
- C1-H13: 1.080
- C2-H14: 1.078
- C3-H15: 1.086
- C5-H16: 1.093
- C5-H17: 1.094
- C7-H18: 1.090
- C7-H19: 1.091
- C7-H20: 1.085
- S11-H21: 1.337

angle: value (degrees)
- C1-C2-C3: 120.7
- C2-C3-C4: 128.7
- C3-C4-C5: 120.7
- C3-C4-C9: 121.7
- C5-C4-C9: 117.6
- C4-C5-C6: 113.2
- C5-C6-C7: 115.7
- C5-C6-O8: 121.5
- C7-C6-O8: 122.7
- C4-C9-O10: 125.8
- C4-C9-S11: 113.5
- O10-C9-S11: 120.7

## CCc1ccccc1B(O)O

bond: length (Å)
- C1-C2: 1.530
- C2-C3: 1.509
- C3:C4: 1.396
- C4:C5: 1.388
- C5:C6: 1.390
- C6:C7: 1.387
- C7:C8: 1.404
- C8-B9: 1.570
- B9-O10: 1.368
- B9-O11: 1.363
- C8:C3: 1.407
- C1-H12: 1.089
- C1-H13: 1.092
- C1-H14: 1.089
- C2-H15: 1.090
- C2-H16: 1.091
- C4-H17: 1.083
- C5-H18: 1.081
- C6-H19: 1.081
- C7-H20: 1.081
- O10-H21: 0.956
- O11-H22: 0.959

angle: value (degrees)
- C1-C2-C3: 112.2
- C2-C3-C4: 117.5
- C2-C3-C8: 123.1
- C4-C3-C8: 119.4
- C3-C4-C5: 121.4
- C4-C5-C6: 119.6
- C5-C6-C7: 119.4
- C6-C7-C8: 121.9
- C7-C8-B9: 116.3
- C7-C8-C3: 118.2
- B9-C8-C3: 125.5
- C8-B9-O10: 125.8
- C8-B9-O11: 117.4
- O10-B9-O11: 116.7

## COC(=O)N(C(=O)O)[N+](=O)[O-]

bond: length (Å)
- C1-O2: 1.442
- O2-C3: 1.316
- C3=O4: 1.213
- C3-N5: 1.379
- N5-C6: 1.428
- C6=O7: 1.190
- C6-O8: 1.317
- N5-N9: 1.458
- N9=O10: 1.203
- N9-O11: 1.204
- C1-H12: 1.082
- C1-H13: 1.085
- C1-H14: 1.085
- O8-H15: 0.981

angle: value (degrees)
- C1-O2-C3: 114.7
- O2-C3-O4: 126.1
- O2-C3-N5: 111.4
- O4-C3-N5: 122.5
- C3-N5-C6: 127.8
- C3-N5-N9: 118.2
- C6-N5-N9: 114.0
- N5-C6-O7: 119.8
- N5-C6-O8: 114.0
- O7-C6-O8: 126.3
- N5-N9-O10: 115.2
- N5-N9-O11: 115.2
- O10-N9-O11: 129.6

## CS[C@@H]1C[C@@H]2[C@@H](C[C@@H](O)C(N)=O)[C@@H](C#N)C[C@@H]21

bond: length (Å)
- C1-S2: 1.801
- S2-C3: 1.792
- C3-C4: 1.543
- C4-C5: 1.548
- C5-C6: 1.526
- C6-C7: 1.531
- C7-C8: 1.534
- C8-O9: 1.405
- C8-C10: 1.522
- C10-N11: 1.348
- C10=O12: 1.220
- C6-C13: 1.554
- C13-C14: 1.460
- C14#N15: 1.157
- C13-C16: 1.542
- C16-C17: 1.523
- C17-C3: 1.558
- C17-C5: 1.563
- C1-H18: 1.088
- C1-H19: 1.087
- C1-H20: 1.089
- C3-H21: 1.090
- C4-H22: 1.087
- C4-H23: 1.091
- C5-H24: 1.087
- C6-H25: 1.092
- C7-H26: 1.091
- C7-H27: 1.093
- C8-H28: 1.092
- O9-H29: 0.969
- N11-H30: 1.003
- N11-H31: 1.007
- C13-H32: 1.091
- C16-H33: 1.090
- C16-H34: 1.089
- C17-H35: 1.088

angle: value (degrees)
- C1-S2-C3: 99.2
- S2-C3-C4: 114.1
- S2-C3-C17: 120.1
- C4-C3-C17: 90.2
- C3-C4-C5: 90.0
- C4-C5-C6: 115.3
- C4-C5-C17: 89.9
- C6-C5-C17: 107.8
- C5-C6-C7: 113.6
- C5-C6-C13: 101.9
- C7-C6-C13: 111.7
- C6-C7-C8: 111.5
- C7-C8-O9: 110.3
- C7-C8-C10: 110.5

## CS[C@@H]1C[C@@H]2[C@@H](C[C@H](O)C(N)=O)[C@@H](C#N)C[C@@H]21

bond: length (Å)
- C1-S2: 1.800
- S2-C3: 1.799
- C3-C4: 1.547
- C4-C5: 1.548
- C5-C6: 1.527
- C6-C7: 1.531
- C7-C8: 1.540
- C8-O9: 1.416
- C8-C10: 1.523
- C10-N11: 1.346
- C10=O12: 1.219
- C6-C13: 1.554
- C13-C14: 1.460
- C14#N15: 1.157
- C13-C16: 1.541
- C16-C17: 1.526
- C17-C3: 1.552
- C17-C5: 1.563
- C1-H18: 1.088
- C1-H19: 1.087
- C1-H20: 1.088
- C3-H21: 1.090
- C4-H22: 1.088
- C4-H23: 1.091
- C5-H24: 1.087
- C6-H25: 1.092
- C7-H26: 1.091
- C7-H27: 1.089
- C8-H28: 1.094
- O9-H29: 0.963
- N11-H30: 1.003
- N11-H31: 1.002
- C13-H32: 1.091
- C16-H33: 1.090
- C16-H34: 1.089
- C17-H35: 1.087

angle: value (degrees)
- C1-S2-C3: 97.9
- S2-C3-C4: 118.1
- S2-C3-C17: 116.0
- C4-C3-C17: 90.3
- C3-C4-C5: 90.0
- C4-C5-C6: 115.0
- C4-C5-C17: 89.8
- C6-C5-C17: 107.8
- C5-C6-C7: 113.3
- C5-C6-C13: 102.0
- C7-C6-C13: 112.2
- C6-C7-C8: 112.8
- C7-C8-O9: 113.6
- C7-C8-C10: 110.1